Distorted molecules: calculated forces (eV/Å, ±0.009) and positions (Å); atoms in the order of the SMILES, hydrogens last

**COCC[C@H](C)Br**

Energy above the relaxed shape: 2.392 eV

{"atoms": ["C", "O", "C", "C", "C", "C", "Br", "H", "H", "H", "H", "H", "H", "H", "H", "H", "H", "H"],
 "forces": [[-5.06, 0.982, -2.009], [-0.851, 2.69, 6.562], [1.521, 1.783, -3.71], [-4.573, -4.589, -4.822], [1.402, 0.672, 0.821], [3.525, 2.265, 2.586], [0.457, -0.062, 0.842], [3.926, -0.133, -0.76], [0.283, 0.044, 0.717], [0.849, 0.545, 0.026], [1.209, -1.018, -0.585], [-0.465, -1.128, -1.081], [1.969, -0.893, 3.551], [0.281, 0.6, 0.925], [-1.301, -0.088, 0.042], [-0.086, -0.994, 0.011], [-1.23, -0.506, -3.017], [-1.854, -0.171, -0.1]],
 "positions": [[1.29, 2.593, -0.304], [0.783, 1.387, 0.041], [0.879, 0.31, -0.684], [0.385, -0.791, 0.028], [-1.157, -0.802, 0.308], [-1.606, -2.059, 1.067], [-2.19, -0.611, -1.395], [2.243, 2.634, -0.601], [1.014, 3.342, 0.411], [0.645, 2.857, -1.188], [1.907, 0.236, -0.95], [0.355, 0.606, -1.585], [0.974, -1.145, 0.747], [0.439, -1.625, -0.764], [-1.209, 0.139, 0.856], [-1.32, -2.89, 0.467], [-0.981, -2.002, 2.159], [-2.582, -2.019, 1.424]]}

**O=[N+]([O-])c1ccc(/C=C\CC(F)(F)F)cc1**

Energy above the relaxed shape: 0.554 eV

{"atoms": ["O", "N", "O", "C", "C", "C", "C", "C", "C", "C", "C", "F", "F", "F", "C", "C", "H", "H", "H", "H", "H", "H", "H", "H"],
 "forces": [[1.319, -0.042, -0.514], [-2.038, 0.648, 1.026], [0.464, 0.099, -0.007], [-1.37, -3.918, -1.763], [1.024, 2.594, 1.373], [-0.667, -0.081, 0.257], [0.824, 1.608, 1.048], [-3.075, -0.411, -2.173], [3.07, -0.678, 0.761], [-0.189, 0.932, -1.366], [-1.764, -1.164, -1.747], [1.316, 0.519, 1.296], [-0.178, 0.044, 0.581], [0.041, 0.402, 0.168], [0.637, -1.645, -1.169], [0.122, 2.919, 1.252], [-0.088, -0.122, -0.127], [-0.049, -0.495, -0.322], [0.62, 0.541, 1.143], [-0.22, 0.406, 0.548], [0.077, -0.004, -0.005], [0.249, -0.91, 0.312], [-0.034, -0.019, -0.075], [-0.091, -1.221, -0.498]],
 "positions": [[-4.263, 1.355, 2.337], [-3.12, 1.801, 2.096], [-2.722, 2.848, 2.583], [-2.272, 1.108, 1.192], [-2.778, -0.129, 0.566], [-1.951, -0.784, -0.32], [-0.673, -0.34, -0.623], [0.187, -1.093, -1.525], [1.433, -1.44, -1.424], [2.328, -1.141, -0.216], [3.493, -0.199, -0.56], [4.236, -0.032, 0.478], [4.252, -0.692, -1.574], [3.047, 0.982, -0.995], [-0.234, 0.87, -0.006], [-1.014, 1.529, 0.891], [-3.76, -0.464, 0.848], [-2.329, -1.679, -0.763], [-0.354, -1.487, -2.443], [1.883, -2.043, -2.23], [1.759, -0.687, 0.592], [2.801, -2.024, 0.139], [0.744, 1.263, -0.245], [-0.705, 2.51, 1.343]]}